Calculated reaction enthalpies from bond strengths (isolated molecules, 298.15 K, bond dissociation enthalpies in kJ/mol, machine-learned potential, ±2 kJ/mol)

CC(=O)C1CCCC([N+](=O)[O-])O1 + ammonia, N -> acetamide, CC(N)=O + O=[N+]([O-])C1CCCCO1
Broken: C-C in CC(=O)C1CCCC([N+](=O)[O-])O1 340.2, N-H in ammonia, N 448.6
Formed: C-N in acetamide, CC(N)=O 410.2, C-H in O=[N+]([O-])C1CCCCO1 408.7
ΔH = 788.8 - 818.9 = -30.1 kJ/mol

C=CC(CCO)OC=N + hydrogen sulfide, S -> C=CS + N=COCCCO
Broken: C-C in C=CC(CCO)OC=N 422.6, S-H in hydrogen sulfide, S 380.5
Formed: C-S in C=CS 360.7, C-H in N=COCCCO 406.7
ΔH = 803.1 - 767.4 = 35.7 kJ/mol

O=[N+]([O-])c1cccc2ccc(F)cc12 + ammonia, N -> N[N+](=O)[O-] + Fc1ccc2ccccc2c1
Broken: N-C in O=[N+]([O-])c1cccc2ccc(F)cc12 293.8, N-H in ammonia, N 448.6
Formed: N-N in N[N+](=O)[O-] 215.4, C-H in Fc1ccc2ccccc2c1 473.9
ΔH = 742.4 - 689.3 = 53.1 kJ/mol

COc1csc(C(N)=O)n1 + hydrogen chloride, Cl -> NCl + COc1csc(C=O)n1
Broken: N-C in COc1csc(C(N)=O)n1 430.2, Cl-H in hydrogen chloride, Cl 431.1
Formed: N-Cl in NCl 256.4, C-H in COc1csc(C=O)n1 386.7
ΔH = 861.3 - 643.1 = 218.2 kJ/mol